# Computed heats of reaction (isolated molecules, 298.15 K, ±3 kJ/mol)

| reaction | type | heat of reaction (kJ/mol) | Gibbs energy of reaction (kJ/mol) |
| --- | --- | --- | --- |
| ethane, CC + CC(C)CSCNC=O ⇌ CC(=O)NCSCC(C)C + methane, C | reverse of the exchange of groups with methane | -38 | -36 |
| CC(C)CSCNC(=O)CCl + hydrogen chloride, Cl ⇌ CC(=O)NCSCC(C)C + chlorine, ClCl | reverse of the chlorination of a saturated carbon | 112 | 106 |
| acetic acid, CC(=O)O + CC(C)CSCN ⇌ CC(=O)NCSCC(C)C + water, O | reverse of the hydrolysis of the C(=O)-N bond | -26 | -19 |
| CC(=O)NCSCC(C)(C)Cl + hydrogen chloride, Cl ⇌ CC(=O)NCSCC(C)C + chlorine, ClCl | reverse of the chlorination of a saturated carbon | 136 | 131 |
| CC(=O)NCS(=O)CC(C)C + water, O ⇌ CC(=O)NCSCC(C)C + hydrogen peroxide, OO | reverse of the oxidation of the sulfur atom with hydrogen peroxide | 218 | 213 |
| propane, CCC + CCSCNC(C)=O ⇌ CC(=O)NCSCC(C)C + methane, C | reverse of the exchange of groups with methane | -21 | -12 |
| CC(=O)c1ncc(C)c([N+](=O)[O-])n1 + water, O ⇌ CC(=O)c1ncc(C)cn1 + nitric acid, O[N+](=O)[O-] | reverse of the nitration of the aromatic ring with nitric acid | 108 | 99 |
| CC(=O)c1ncc(C)c(Cl)n1 + hydrogen chloride, Cl ⇌ CC(=O)c1ncc(C)cn1 + chlorine, ClCl | reverse of the chlorination of the aromatic ring | 132 | 127 |
| COC(C)(O)c1ncc(C)cn1 ⇌ CC(=O)c1ncc(C)cn1 + methanol, CO | reverse of the addition of methanol to the carbonyl group | 51 | -5 |
| CC(=NO)c1ncc(C)cn1 + water, O ⇌ CC(=O)c1ncc(C)cn1 + hydroxylamine, NO | reverse of the oxime formation | 54 | 44 |
| ethane, CC + Cc1cnc(C=O)nc1 ⇌ CC(=O)c1ncc(C)cn1 + methane, C | reverse of the exchange of groups with methane | -39 | -36 |
| Cc1cnc(C(C)(O)O)nc1 ⇌ CC(=O)c1ncc(C)cn1 + water, O | reverse of the hydration of the carbonyl group | 34 | -16 |
| Cc1cnc(C(C)O)nc1 ⇌ CC(=O)c1ncc(C)cn1 + hydrogen, [H][H] | reverse of the hydrogenation of the C=O bond | 81 | 43 |
| CC(=O)c1ncc(CCl)cn1 + hydrogen chloride, Cl ⇌ CC(=O)c1ncc(C)cn1 + chlorine, ClCl | reverse of the chlorination of a saturated carbon | 106 | 102 |
| COC(=O)c1cc(C(O)OC)n[nH]1 ⇌ COC(=O)c1cc(C=O)n[nH]1 + methanol, CO | reverse of the addition of methanol to the carbonyl group | 38 | -15 |
| COC(=O)c1cc(C(O)C#N)n[nH]1 ⇌ COC(=O)c1cc(C=O)n[nH]1 + hydrogen cyanide, C#N | reverse of the addition of hydrogen cyanide to the carbonyl group | 40 | -6 |
| methanol, CO + O=Cc1cc(C(=O)O)[nH]n1 ⇌ COC(=O)c1cc(C=O)n[nH]1 + water, O | reverse of the hydrolysis of the C(=O)-O bond | -23 | -18 |
| CN=Cc1cc(C(=O)OC)[nH]n1 + water, O ⇌ COC(=O)c1cc(C=O)n[nH]1 + methylamine, CN | reverse of the imine formation with methylamine | 26 | 21 |
| COC(=O)c1[nH]nc(C=O)c1[N+](=O)[O-] + water, O ⇌ COC(=O)c1cc(C=O)n[nH]1 + nitric acid, O[N+](=O)[O-] | reverse of the nitration of the aromatic ring with nitric acid | 73 | 68 |
| methyl formate, COC=O + Cc1cc(C=O)n[nH]1 ⇌ COC(=O)c1cc(C=O)n[nH]1 + methane, C | reverse of the exchange of groups with methane | -34 | -23 |
| COC(=O)c1cc(C=NO)n[nH]1 + water, O ⇌ COC(=O)c1cc(C=O)n[nH]1 + hydroxylamine, NO | reverse of the oxime formation | 55 | 48 |
| COC(=O)c1cc(C(=O)O)n[nH]1 + water, O ⇌ COC(=O)c1cc(C=O)n[nH]1 + hydrogen peroxide, OO | reverse of the oxidation of the C(=O)-H group with hydrogen peroxide | 359 | 352 |
| OC(Cl)c1ccc(F)s1 + hydrogen chloride, Cl ⇌ OCc1ccc(F)s1 + chlorine, ClCl | reverse of the chlorination of a saturated carbon | 129 | 126 |
| O=[N+]([O-])c1cc(CO)sc1F + water, O ⇌ OCc1ccc(F)s1 + nitric acid, O[N+](=O)[O-] | reverse of the nitration of the aromatic ring with nitric acid | 102 | 96 |
| methanol, CO + Cc1ccc(F)s1 ⇌ OCc1ccc(F)s1 + methane, C | reverse of the exchange of groups with methane | -20 | -12 |
| O=[N+]([O-])c1cc(F)sc1CO + water, O ⇌ OCc1ccc(F)s1 + nitric acid, O[N+](=O)[O-] | reverse of the nitration of the aromatic ring with nitric acid | 121 | 112 |
| O=Cc1ccc(F)s1 + hydrogen, [H][H] ⇌ OCc1ccc(F)s1 | reverse of the loss of hydrogen from the alcohol | -55 | -20 |
| OCc1sc(F)cc1Cl + hydrogen chloride, Cl ⇌ OCc1ccc(F)s1 + chlorine, ClCl | reverse of the chlorination of the aromatic ring | 115 | 113 |
| OCc1cc(Cl)c(F)s1 + hydrogen chloride, Cl ⇌ OCc1ccc(F)s1 + chlorine, ClCl | reverse of the chlorination of the aromatic ring | 107 | 105 |
| Cc1cnc(OC(=O)CCl)nc1 + hydrogen chloride, Cl ⇌ CC(=O)Oc1ncc(C)cn1 + chlorine, ClCl | reverse of the chlorination of a saturated carbon | 95 | 91 |
| ethane, CC + Cc1cnc(OC=O)nc1 ⇌ CC(=O)Oc1ncc(C)cn1 + methane, C | reverse of the exchange of groups with methane | -44 | -43 |
| CC(=O)Oc1ncc(CCl)cn1 + hydrogen chloride, Cl ⇌ CC(=O)Oc1ncc(C)cn1 + chlorine, ClCl | reverse of the chlorination of a saturated carbon | 108 | 104 |
| CC(=O)Oc1ncc(C)c([N+](=O)[O-])n1 + water, O ⇌ CC(=O)Oc1ncc(C)cn1 + nitric acid, O[N+](=O)[O-] | reverse of the nitration of the aromatic ring with nitric acid | 106 | 97 |
| CC(=O)Oc1ncc(C)c(Cl)n1 + hydrogen chloride, Cl ⇌ CC(=O)Oc1ncc(C)cn1 + chlorine, ClCl | reverse of the chlorination of the aromatic ring | 131 | 126 |
| acetic acid, CC(=O)O + Cc1cnc(O)nc1 ⇌ CC(=O)Oc1ncc(C)cn1 + water, O | reverse of the hydrolysis of the C(=O)-O bond | 30 | 34 |
| NCCCc1ccnc(Cl)c1 + hydrogen chloride, Cl ⇌ NCCCc1ccncc1 + chlorine, ClCl | reverse of the chlorination of the aromatic ring | 131 | 128 |
| ethylamine, CCN + CCc1ccncc1 ⇌ NCCCc1ccncc1 + methane, C | reverse of the exchange of groups with methane | -15 | -5 |
| NC(Cl)CCc1ccncc1 + hydrogen chloride, Cl ⇌ NCCCc1ccncc1 + chlorine, ClCl | reverse of the chlorination of a saturated carbon | 151 | 148 |
| CCCc1ccncc1 + methylamine, CN ⇌ NCCCc1ccncc1 + methane, C | reverse of the exchange of groups with methane | -22 | -11 |
| NCCCc1ccncc1Cl + hydrogen chloride, Cl ⇌ NCCCc1ccncc1 + chlorine, ClCl | reverse of the chlorination of the aromatic ring | 124 | 121 |
| NCCCc1ccnc([N+](=O)[O-])c1 + water, O ⇌ NCCCc1ccncc1 + nitric acid, O[N+](=O)[O-] | reverse of the nitration of the aromatic ring with nitric acid | 124 | 118 |
| NCC(Cl)Cc1ccncc1 + hydrogen chloride, Cl ⇌ NCCCc1ccncc1 + chlorine, ClCl | reverse of the chlorination of a saturated carbon | 134 | 131 |
| NCCCc1ccncc1[N+](=O)[O-] + water, O ⇌ NCCCc1ccncc1 + nitric acid, O[N+](=O)[O-] | reverse of the nitration of the aromatic ring with nitric acid | 113 | 106 |
| CC(Cl)C(=O)COS(=O)(=O)O + hydrogen chloride, Cl ⇌ CCC(=O)COS(=O)(=O)O + chlorine, ClCl | reverse of the chlorination of a saturated carbon | 110 | 105 |
| CCC(O)(COS(=O)(=O)O)OC ⇌ CCC(=O)COS(=O)(=O)O + methanol, CO | reverse of the addition of methanol to the carbonyl group | 42 | -15 |
| CCC(O)(O)COS(=O)(=O)O ⇌ CCC(=O)COS(=O)(=O)O + water, O | reverse of the hydration of the carbonyl group | 28 | -23 |
| CCC(COS(=O)(=O)O)=NO + water, O ⇌ CCC(=O)COS(=O)(=O)O + hydroxylamine, NO | reverse of the oxime formation | 31 | 23 |
| CCC(=O)CO + O=S(=O)(O)O ⇌ CCC(=O)COS(=O)(=O)O + water, O | reverse of the hydrolysis of the sulfonate or sulfate | -22 | -12 |
| O=C(CCCl)COS(=O)(=O)O + hydrogen chloride, Cl ⇌ CCC(=O)COS(=O)(=O)O + chlorine, ClCl | reverse of the chlorination of a saturated carbon | 110 | 108 |
| ethane, CC + CC(=O)COS(=O)(=O)O ⇌ CCC(=O)COS(=O)(=O)O + methane, C | reverse of the exchange of groups with methane | -13 | -8 |
| CCC(O)COS(=O)(=O)O ⇌ CCC(=O)COS(=O)(=O)O + hydrogen, [H][H] | reverse of the hydrogenation of the C=O bond | 63 | 25 |
| NCC1CC2CS(=O)CNC2C1 + water, O ⇌ NCC1CC2CSCNC2C1 + hydrogen peroxide, OO | reverse of the oxidation of the sulfur atom with hydrogen peroxide | 217 | 213 |
| NCC1CC2NCSCC2C1Cl + hydrogen chloride, Cl ⇌ NCC1CC2CSCNC2C1 + chlorine, ClCl | reverse of the chlorination of a saturated carbon | 127 | 126 |
| CC1CC2CSCNC2C1 + methylamine, CN ⇌ NCC1CC2CSCNC2C1 + methane, C | reverse of the exchange of groups with methane | -24 | -13 |
| NCC1CC2CSCNC2C1Cl + hydrogen chloride, Cl ⇌ NCC1CC2CSCNC2C1 + chlorine, ClCl | reverse of the chlorination of a saturated carbon | 127 | 126 |
| CCOC(F)(F)F + ON=C[SiH3] ⇌ ON=C([SiH3])COC(F)(F)F + methane, C | reverse of the exchange of groups with methane | -17 | -6 |
| CC([SiH3])=NO + COC(F)(F)F ⇌ ON=C([SiH3])COC(F)(F)F + methane, C | reverse of the exchange of groups with methane | -12 | -1 |
| ON=C([SiH3])C(Cl)OC(F)(F)F + hydrogen chloride, Cl ⇌ ON=C([SiH3])COC(F)(F)F + chlorine, ClCl | reverse of the chlorination of a saturated carbon | 114 | 111 |
| ONC([SiH3])COC(F)(F)F ⇌ ON=C([SiH3])COC(F)(F)F + hydrogen, [H][H] | reverse of the hydrogenation of the C=N bond | 56 | 19 |
| ethane, CC + CCC1CCCC1O ⇌ CC(C)C1CCCC1O + methane, C | reverse of the exchange of groups with methane | -18 | -12 |
| CC(C)C1CCC(Cl)C1O + hydrogen chloride, Cl ⇌ CC(C)C1CCCC1O + chlorine, ClCl | reverse of the chlorination of a saturated carbon | 137 | 133 |
| CC(C)C1=CCCC1 + water, O ⇌ CC(C)C1CCCC1O | reverse of the loss of water | -29 | 18 |
| CC(CCl)C1CCCC1O + hydrogen chloride, Cl ⇌ CC(C)C1CCCC1O + chlorine, ClCl | reverse of the chlorination of a saturated carbon | 125 | 122 |
| CC(C)C1CCCC1=O + hydrogen, [H][H] ⇌ CC(C)C1CCCC1O | reverse of the loss of hydrogen from the alcohol | -49 | -13 |
| CC(C)C1C=CCC1 + water, O ⇌ CC(C)C1CCCC1O | reverse of the loss of water | -36 | 10 |
| Cc1ccnc([N+](=O)[O-])c1O + water, O ⇌ Cc1ccncc1O + nitric acid, O[N+](=O)[O-] | reverse of the nitration of the aromatic ring with nitric acid | 139 | 131 |
| Cc1ccnc(Cl)c1O + hydrogen chloride, Cl ⇌ Cc1ccncc1O + chlorine, ClCl | reverse of the chlorination of the aromatic ring | 139 | 136 |
| Oc1cnccc1CCl + hydrogen chloride, Cl ⇌ Cc1ccncc1O + chlorine, ClCl | reverse of the chlorination of a saturated carbon | 111 | 107 |
| Cc1c(O)cncc1[N+](=O)[O-] + water, O ⇌ Cc1ccncc1O + nitric acid, O[N+](=O)[O-] | reverse of the nitration of the aromatic ring with nitric acid | 108 | 102 |
| Cc1c(O)cncc1Cl + hydrogen chloride, Cl ⇌ Cc1ccncc1O + chlorine, ClCl | reverse of the chlorination of the aromatic ring | 119 | 118 |
| C#CCC(CS)CCl + hydrogen chloride, Cl ⇌ C#CCC(C)CS + chlorine, ClCl | reverse of the chlorination of a saturated carbon | 119 | 117 |
| C#CCCC + CCS ⇌ C#CCC(C)CS + methane, C | reverse of the exchange of groups with methane | -22 | -12 |
| acetylene, C#C + CCC(C)CS ⇌ C#CCC(C)CS + methane, C | reverse of the exchange of groups with methane | -36 | -36 |
| C=CCC(C)CS ⇌ C#CCC(C)CS + hydrogen, [H][H] | reverse of the hydrogenation of the C#C bond to C=C | 165 | 128 |
| C#CCC(C)C(S)Cl + hydrogen chloride, Cl ⇌ C#CCC(C)CS + chlorine, ClCl | reverse of the chlorination of a saturated carbon | 117 | 114 |